Reaction energies, calculated (isolated molecules, 298.15 K, ±0.4 to 1.3 kcal/mol)

{"reaction": "C=COS(C)(=O)=O + bromine (BrBr) → CS(=O)(=O)OC(Br)CBr", "type": "addition of bromine to the C=C bond", "heat_of_reaction_kcal_per_mol": -25.8, "gibbs_energy_of_reaction_kcal_per_mol": -13.9}
{"reaction": "C=COS(C)(=O)=O + hydrogen chloride (Cl) → CC(Cl)OS(C)(=O)=O", "type": "addition of hydrogen chloride to the C=C bond", "heat_of_reaction_kcal_per_mol": -19.5, "gibbs_energy_of_reaction_kcal_per_mol": -7.9}
{"reaction": "C=COS(C)(=O)=O + water (O) → CS(=O)(=O)OCCO", "type": "addition of water to the C=C bond", "heat_of_reaction_kcal_per_mol": -11.4, "gibbs_energy_of_reaction_kcal_per_mol": 1.0}
{"reaction": "C=COS(C)(=O)=O + water (O) → vinyl alcohol (C=CO) + CS(=O)(=O)O", "type": "hydrolysis of the sulfonate or sulfate", "heat_of_reaction_kcal_per_mol": -1.3, "gibbs_energy_of_reaction_kcal_per_mol": -1.9}
{"reaction": "CC(C)c1cnc(OC=O)c(SCNS(=O)(=O)c2ccccc2)n1 + chlorine (ClCl) → CC(C)(Cl)c1cnc(OC=O)c(SCNS(=O)(=O)c2ccccc2)n1 + hydrogen chloride (Cl)", "type": "chlorination of a saturated carbon", "heat_of_reaction_kcal_per_mol": -25.1, "gibbs_energy_of_reaction_kcal_per_mol": -24.3}
{"reaction": "CC(C)c1cnc(OC=O)c(SCNS(=O)(=O)c2ccccc2)n1 + water (O) → CC(C)c1cnc(O)c(SCNS(=O)(=O)c2ccccc2)n1 + formic acid (O=CO)", "type": "hydrolysis of the C(=O)-O bond", "heat_of_reaction_kcal_per_mol": -3.1, "gibbs_energy_of_reaction_kcal_per_mol": -4.9}
{"reaction": "CC(C)c1cnc(OC=O)c(SCNS(=O)(=O)c2ccccc2)n1 + hydrogen peroxide (OO) → CC(C)c1cnc(OC=O)c(S(=O)CNS(=O)(=O)c2ccccc2)n1 + water (O)", "type": "oxidation of the sulfur atom with hydrogen peroxide", "heat_of_reaction_kcal_per_mol": -42.1, "gibbs_energy_of_reaction_kcal_per_mol": -40.9}
{"reaction": "CC(C)c1cnc(OC=O)c(SCNS(=O)(=O)c2ccccc2)n1 + nitric acid (O[N+](=O)[O-]) → CC(C)c1cnc(OC=O)c(SCNS(=O)(=O)c2ccc([N+](=O)[O-])cc2)n1 + water (O)", "type": "nitration of the aromatic ring with nitric acid", "heat_of_reaction_kcal_per_mol": -24.6, "gibbs_energy_of_reaction_kcal_per_mol": -23.1}
{"reaction": "N#Cc1ccc(C2CC(=O)NC2=O)cc1 + chlorine (ClCl) → N#Cc1ccc(C2(Cl)CC(=O)NC2=O)cc1 + hydrogen chloride (Cl)", "type": "chlorination of a saturated carbon", "heat_of_reaction_kcal_per_mol": -25.1, "gibbs_energy_of_reaction_kcal_per_mol": -24.2}
{"reaction": "N#Cc1ccc(C2CC(=O)NC2=O)cc1 + chlorine (ClCl) → N#Cc1ccc(C2CC(=O)NC2=O)c(Cl)c1 + hydrogen chloride (Cl)", "type": "chlorination of the aromatic ring", "heat_of_reaction_kcal_per_mol": -28.7, "gibbs_energy_of_reaction_kcal_per_mol": -27.6}
{"reaction": "N#Cc1ccc(C2CC(=O)NC2=O)cc1 + chlorine (ClCl) → N#Cc1ccc(C2CC(=O)NC2=O)cc1Cl + hydrogen chloride (Cl)", "type": "chlorination of the aromatic ring", "heat_of_reaction_kcal_per_mol": -27.0, "gibbs_energy_of_reaction_kcal_per_mol": -26.3}
{"reaction": "N#Cc1ccc(C2CC(=O)NC2=O)cc1 + nitric acid (O[N+](=O)[O-]) → N#Cc1ccc(C2CC(=O)NC2=O)c([N+](=O)[O-])c1 + water (O)", "type": "nitration of the aromatic ring with nitric acid", "heat_of_reaction_kcal_per_mol": -26.1, "gibbs_energy_of_reaction_kcal_per_mol": -23.6}
{"reaction": "CC=CC(N)=O + hydrogen ([H][H]) → CCCC(N)=O", "type": "hydrogenation of the C=C bond", "heat_of_reaction_kcal_per_mol": -26.9, "gibbs_energy_of_reaction_kcal_per_mol": -18.0}
{"reaction": "CC=CC(N)=O + bromine (BrBr) → CC(Br)C(Br)C(N)=O", "type": "addition of bromine to the C=C bond", "heat_of_reaction_kcal_per_mol": -25.2, "gibbs_energy_of_reaction_kcal_per_mol": -12.5}
{"reaction": "CC=CC(N)=O + hydrogen chloride (Cl) → CCC(Cl)C(N)=O", "type": "addition of hydrogen chloride to the C=C bond", "heat_of_reaction_kcal_per_mol": -12.8, "gibbs_energy_of_reaction_kcal_per_mol": -1.0}
{"reaction": "CC=CC(N)=O + water (O) → CCC(O)C(N)=O", "type": "addition of water to the C=C bond", "heat_of_reaction_kcal_per_mol": -9.7, "gibbs_energy_of_reaction_kcal_per_mol": 2.5}
{"reaction": "NC=CC[SiH3] + hydrogen chloride (Cl) → NCC(Cl)C[SiH3]", "type": "addition of hydrogen chloride to the C=C bond", "heat_of_reaction_kcal_per_mol": -10.9, "gibbs_energy_of_reaction_kcal_per_mol": 0.0}
{"reaction": "NC=CC[SiH3] + chlorine (ClCl) → NC=CC([SiH3])Cl + hydrogen chloride (Cl)", "type": "chlorination of a saturated carbon", "heat_of_reaction_kcal_per_mol": -27.9, "gibbs_energy_of_reaction_kcal_per_mol": -27.0}
{"reaction": "NC=CC[SiH3] + water (O) → NC(O)CC[SiH3]", "type": "addition of water to the C=C bond", "heat_of_reaction_kcal_per_mol": -10.4, "gibbs_energy_of_reaction_kcal_per_mol": 0.7}
{"reaction": "NC=CC[SiH3] + hydrogen bromide (Br) → NC(Br)CC[SiH3]", "type": "addition of hydrogen bromide to the C=C bond", "heat_of_reaction_kcal_per_mol": -17.0, "gibbs_energy_of_reaction_kcal_per_mol": -6.1}
{"reaction": "CC#CCCCCC(C)=O + hydrogen ([H][H]) → CC#CCCCCC(C)O", "type": "hydrogenation of the C=O bond", "heat_of_reaction_kcal_per_mol": -12.6, "gibbs_energy_of_reaction_kcal_per_mol": -3.3}
{"reaction": "CC#CCCCCC(C)=O + methane (C) → CC#CCCCC + acetone (CC(C)=O)", "type": "exchange of groups with methane", "heat_of_reaction_kcal_per_mol": 3.1, "gibbs_energy_of_reaction_kcal_per_mol": 0.4}
{"reaction": "CC#CCCCCC(C)=O + methylamine (CN) → CC#CCCCCC(C)=NC + water (O)", "type": "imine formation with methylamine", "heat_of_reaction_kcal_per_mol": 0.3, "gibbs_energy_of_reaction_kcal_per_mol": 2.4}
{"reaction": "CC#CCCCCC(C)=O + methanol (CO) → CC#CCCCCC(C)(O)OC", "type": "addition of methanol to the carbonyl group", "heat_of_reaction_kcal_per_mol": -8.1, "gibbs_energy_of_reaction_kcal_per_mol": 5.8}